Enthalpies of isomers of C5H10ClN, calculated (isolated molecules, 298.15 K, ±0.007 eV)

isomer: relative enthalpy (eV)
- CCC/C(Cl)=N/C: 0.000
- CCC/C(Cl)=N\C: 0.224